Computed geometry and vibrations (gas phase, Å, at the energy minimum)

COC[C@H](CO)C(=O)NCc1ccccc1, C12H17NO3:

33
C12H17NO3
C -1.7012 0.8045 4.0066
O -1.0117 1.0191 2.7927
C 0.3273 1.4360 3.0177
C 1.0427 1.5295 1.6810
C 0.3617 2.5057 0.7262
O -0.9042 2.0640 0.2557
C 1.2989 0.1182 1.1530
O 2.0112 -0.6490 1.7847
N 0.7310 -0.2092 -0.0263
C 0.8706 -1.5576 -0.5497
C 0.3369 -1.6276 -1.9528
C 0.9831 -0.9465 -2.9857
C 0.4874 -0.9943 -4.2818
C -0.6632 -1.7271 -4.5622
C -1.3121 -2.4083 -3.5407
C -0.8136 -2.3552 -2.2417
H -1.2065 0.0297 4.5963
H -2.7075 0.4824 3.7576
H -1.7498 1.7235 4.5969
H 0.8407 0.7135 3.6574
H 0.3267 2.4137 3.5141
H 2.0379 1.9263 1.8989
H 0.2634 3.4718 1.2317
H 0.9785 2.6560 -0.1587
H -1.3891 1.7618 1.0341
H -0.0141 0.3822 -0.3684
H 0.3469 -2.2705 0.0905
H 1.9275 -1.8208 -0.5180
H 1.8781 -0.3780 -2.7675
H 0.9989 -0.4658 -5.0739
H -1.0490 -1.7656 -5.5710
H -2.2062 -2.9778 -3.7509
H -1.3212 -2.8847 -1.4459

Frequencies (harmonic, cm-1): 6, 15, 45, 52, 70, 105, 139, 160, 183, 206, 220, 240, 264, 312, 327, 342, 381, 410, 478, 506, 566, 581, 600, 629, 669, 709, 724, 765, 808, 825, 860, 888, 928, 944, 961, 971, 989, 1000, 1006, 1020, 1050, 1050, 1082, 1104, 1132, 1145, 1165, 1173, 1190, 1198, 1216, 1240, 1244, 1250, 1259, 1298, 1330, 1336, 1347, 1359, 1386, 1404, 1420, 1466, 1483, 1488, 1501, 1510, 1518, 1518, 1529, 1535, 1571, 1635, 1657, 1727, 2994, 3009, 3012, 3040, 3054, 3060, 3073, 3091, 3097, 3148, 3174, 3175, 3188, 3197, 3208, 3537, 3737
Zero-point energy: 737 kJ/mol
Entropy at 298.15 K (vibrations below 60 cm^-1 counted as 60): 536.9 J/(mol K)
Rotational constants (GHz): 1.001, 0.243, 0.239

NC(=O)[C@H]1O[C@@H]1Oc1ccccc1, C9H9NO3:

22
C9H9NO3
N -2.8908 2.8318 -0.1542
C -1.9161 3.0246 -1.0744
O -2.0607 3.6054 -2.1300
C -0.5977 2.4037 -0.7146
O -0.4760 1.8566 0.6164
C -0.4865 0.9698 -0.4894
O 0.6996 0.3714 -0.8204
C 0.9779 -0.8093 -0.1641
C 0.3769 -1.1658 1.0366
C 0.7278 -2.3759 1.6319
C 1.6714 -3.2075 1.0455
C 2.2727 -2.8266 -0.1517
C 1.9273 -1.6301 -0.7619
H -2.6385 2.5022 0.7600
H -3.7702 3.2929 -0.2970
H 0.2737 2.9248 -1.0867
H -1.3541 0.3200 -0.5397
H -0.3302 -0.5065 1.5179
H 0.2639 -2.6565 2.5667
H 1.9416 -4.1408 1.5171
H 3.0109 -3.4656 -0.6148
H 2.3772 -1.3188 -1.6932

Frequencies (harmonic, cm-1): 40, 50, 70, 108, 159, 230, 255, 322, 371, 387, 419, 484, 512, 544, 574, 611, 618, 642, 703, 748, 770, 818, 837, 842, 910, 925, 966, 981, 1001, 1018, 1046, 1089, 1102, 1105, 1151, 1167, 1174, 1194, 1248, 1273, 1326, 1340, 1359, 1401, 1480, 1494, 1534, 1612, 1642, 1653, 1784, 3143, 3187, 3191, 3195, 3206, 3212, 3216, 3595, 3734
Zero-point energy: 447 kJ/mol
Entropy at 298.15 K (vibrations below 60 cm^-1 counted as 60): 443.0 J/(mol K)
Rotational constants (GHz): 2.702, 0.352, 0.324

N[C@H]1C[C@H](B(O)O)[C@@H](CCO)N1, C6H15BN2O3:

27
C6H15BN2O3
N 0.8111 -1.5554 2.0202
C 1.6336 -1.2438 0.8568
C 0.9083 -1.6857 -0.4102
C -0.1402 -0.5854 -0.6153
B -0.6260 -0.3384 -2.1109
O 0.1095 -0.7266 -3.1983
O -1.7755 0.3148 -2.3964
C 0.5316 0.6815 0.0103
C -0.3549 1.4768 0.9660
C -1.5589 2.1705 0.3574
O -2.6323 1.2848 0.0235
N 1.7263 0.2043 0.7484
H 1.2360 -1.1475 2.8429
H 0.7630 -2.5564 2.1608
H 2.6472 -1.6525 0.9239
H 0.4670 -2.6799 -0.3346
H 1.6457 -1.7088 -1.2194
H -1.0014 -0.8355 0.0058
H 0.8939 -1.2163 -2.9557
H -2.2489 0.5773 -1.5935
H 0.8716 1.3639 -0.7755
H -0.6726 0.8134 1.7760
H 0.2725 2.2449 1.4231
H -1.2948 2.6617 -0.5790
H -1.9283 2.9362 1.0422
H -2.8452 0.7658 0.8016
H 2.5617 0.4364 0.2298

Frequencies (harmonic, cm-1): 49, 71, 97, 123, 161, 206, 227, 236, 286, 302, 324, 352, 394, 425, 476, 500, 522, 533, 615, 651, 728, 784, 836, 860, 872, 876, 898, 903, 956, 971, 985, 1022, 1034, 1061, 1082, 1101, 1125, 1128, 1136, 1152, 1187, 1240, 1248, 1280, 1304, 1325, 1341, 1350, 1372, 1379, 1384, 1394, 1423, 1429, 1457, 1460, 1480, 1483, 1519, 1640, 3000, 3009, 3017, 3027, 3040, 3065, 3079, 3090, 3099, 3498, 3549, 3591, 3666, 3840, 3903
Zero-point energy: 617 kJ/mol
Entropy at 298.15 K (vibrations below 60 cm^-1 counted as 60): 456.5 J/(mol K)
Rotational constants (GHz): 1.067, 0.811, 0.549

N[C@H]1C[C@@H](B(O)O)[C@H](CCO)N1, C6H15BN2O3:

27
C6H15BN2O3
N -1.7068 -1.3389 -1.8267
C -0.8156 -0.1887 -1.5800
C -1.4784 0.7898 -0.6127
C -0.9713 0.3459 0.7692
B -1.7899 -0.8269 1.4608
O -1.8304 -0.8126 2.8303
O -2.4136 -1.8276 0.7993
C 0.4765 -0.0916 0.4553
C 1.4654 1.0688 0.5395
C 2.8974 0.6386 0.3095
O 3.7124 1.8014 0.3561
N 0.3746 -0.6713 -0.8970
H -1.1650 -2.0833 -2.2477
H -2.4407 -1.0842 -2.4779
H -0.5449 0.2969 -2.5218
H -1.1399 1.8024 -0.8352
H -2.5642 0.7721 -0.7042
H -0.9463 1.1874 1.4629
H -2.3055 -1.5783 3.1610
H -2.2623 -1.7769 -0.1707
H 0.8066 -0.8710 1.1487
H 1.4031 1.5193 1.5316
H 1.2025 1.8403 -0.1886
H 3.0079 0.1414 -0.6606
H 3.1936 -0.0761 1.0836
H 4.6276 1.5360 0.2579
H 1.2074 -0.5130 -1.4422

Frequencies (harmonic, cm-1): 39, 68, 80, 101, 133, 151, 215, 241, 264, 284, 317, 345, 352, 445, 464, 491, 527, 591, 623, 685, 750, 771, 804, 820, 857, 922, 939, 963, 983, 1014, 1030, 1042, 1047, 1064, 1078, 1090, 1121, 1158, 1187, 1204, 1220, 1226, 1240, 1254, 1283, 1310, 1325, 1334, 1339, 1382, 1398, 1408, 1428, 1450, 1457, 1472, 1492, 1500, 1529, 1629, 2991, 3012, 3017, 3030, 3039, 3052, 3072, 3093, 3102, 3355, 3484, 3578, 3580, 3847, 3858
Zero-point energy: 616 kJ/mol
Entropy at 298.15 K (vibrations below 60 cm^-1 counted as 60): 466.4 J/(mol K)
Rotational constants (GHz): 1.351, 0.563, 0.450